# Bond lengths and angles (calculated, gas phase, atoms numbered as in the SMILES, hydrogens last)

## N#Cc1nnn(C(F)F)n1

bond: length (Å)
N1#C2: 1.156
C2-C3: 1.426
C3:N4: 1.359
N4:N5: 1.298
N5:N6: 1.330
N6-C7: 1.444
C7-F8: 1.332
C7-F9: 1.333
N6:N10: 1.319
N10:C3: 1.325

angle: value (degrees)
N1-C2-C3: 179.6
C2-C3-N4: 123.5
C2-C3-N10: 123.2
N4-C3-N10: 113.2
C3-N4-N5: 105.6
N4-N5-N6: 106.0
N5-N6-C7: 121.0
N5-N6-N10: 114.7
C7-N6-N10: 124.3
N6-C7-F8: 109.3
N6-C7-F9: 109.2
F8-C7-F9: 108.4
N6-N10-C3: 100.4

## N#Cc1nnn(CCO)c1C#N

bond: length (Å)
N1#C2: 1.157
C2-C3: 1.421
C3:N4: 1.359
N4:N5: 1.301
N5:N6: 1.338
N6-C7: 1.453
C7-C8: 1.512
C8-O9: 1.413
N6:C10: 1.351
C10-C11: 1.416
C11#N12: 1.157
C10:C3: 1.381

angle: value (degrees)
N1-C2-C3: 178.9
C2-C3-N4: 123.1
C2-C3-C10: 128.4
N4-C3-C10: 108.5
C3-N4-N5: 108.4
N4-N5-N6: 108.5
N5-N6-C7: 120.3
N5-N6-C10: 110.5
C7-N6-C10: 129.0
N6-C7-C8: 110.6
C7-C8-O9: 106.4
N6-C10-C11: 123.9
N6-C10-C3: 104.1
C11-C10-C3: 132.0

## N#Cc1nnn[nH]1

bond: length (Å)
N1#C2: 1.156
C2-C3: 1.422
C3:N4: 1.315
N4:N5: 1.356
N5:N6: 1.291
N6:N7: 1.337
N7:C3: 1.343

angle: value (degrees)
N1-C2-C3: 177.8
C2-C3-N4: 127.0
C2-C3-N7: 124.2
N4-C3-N7: 108.8
C3-N4-N5: 105.2
N4-N5-N6: 111.3
N5-N6-N7: 106.4
N6-N7-C3: 108.3

## N#Cc1nnnc(B(O)O)c1N

bond: length (Å)
N1#C2: 1.158
C2-C3: 1.436
C3:N4: 1.332
N4:N5: 1.317
N5:N6: 1.326
N6:C7: 1.336
C7-B8: 1.574
B8-O9: 1.364
B8-O10: 1.346
C7:C11: 1.408
C11-N12: 1.341
C11:C3: 1.403

angle: value (degrees)
N1-C2-C3: 173.0
C2-C3-N4: 117.8
C2-C3-C11: 118.9
N4-C3-C11: 123.4
C3-N4-N5: 120.3
N4-N5-N6: 119.8
N5-N6-C7: 122.7
N6-C7-B8: 113.5
N6-C7-C11: 120.5
B8-C7-C11: 125.9
C7-B8-O9: 118.5
C7-B8-O10: 120.0
O9-B8-O10: 121.5
C7-C11-N12: 123.6

## N#Cc1nnnc(C#N)c1Br

bond: length (Å)
N1#C2: 1.157
C2-C3: 1.436
C3:N4: 1.339
N4:N5: 1.318
N5:N6: 1.318
N6:C7: 1.339
C7-C8: 1.436
C8#N9: 1.157
C7:C10: 1.390
C10-Br11: 1.854
C10:C3: 1.390

angle: value (degrees)
N1-C2-C3: 178.8
C2-C3-N4: 116.3
C2-C3-C10: 121.7
N4-C3-C10: 122.1
C3-N4-N5: 120.0
N4-N5-N6: 121.5
N5-N6-C7: 120.1
N6-C7-C8: 116.2
N6-C7-C10: 122.1
C8-C7-C10: 121.7
C7-C8-N9: 178.7
C7-C10-Br11: 122.8
C7-C10-C3: 114.3
Br11-C10-C3: 122.9

## N#Cc1nnncc1N

bond: length (Å)
N1#C2: 1.158
C2-C3: 1.435
C3:N4: 1.339
N4:N5: 1.309
N5:N6: 1.336
N6:C7: 1.320
C7:C8: 1.400
C8-N9: 1.352
C8:C3: 1.395

angle: value (degrees)
N1-C2-C3: 172.7
C2-C3-N4: 118.1
C2-C3-C8: 119.0
N4-C3-C8: 122.9
C3-N4-N5: 120.4
N4-N5-N6: 120.4
N5-N6-C7: 120.7
N6-C7-C8: 122.8
C7-C8-N9: 123.6
C7-C8-C3: 112.9
N9-C8-C3: 123.5